Calculated geometry (isolated molecules, Å, at the energy minimum)

OCc1nc(/C(=N/c2ccccc2O)OC(F)(F)F)c[nH]1, C12H10F3N3O3

Rotational constants (GHz): 0.484, 0.190, 0.145

31
OCc1nc(/C(=N/c2ccccc2O)OC(F)(F)F)c[nH]1 C12H10F3N3O3
O -0.646 -0.705 -1.704
C 1.359 0.202 -0.767
C -2.631 -1.623 0.272
H 1.761 -0.134 -2.943
H -0.551 0.578 2.447
O -1.363 0.491 2.970
C -1.788 -0.762 0.983
N -0.514 -0.315 0.618
C 3.291 0.988 -0.339
C -3.849 -2.004 0.814
H 6.292 2.031 -0.279
F -2.221 -0.491 -3.166
H -2.326 -2.004 -0.689
N 2.155 0.704 0.242
O 5.531 1.583 -0.648
C 0.002 -0.253 -0.527
C -2.180 -0.311 2.256
C -1.398 0.187 -2.384
H 4.748 0.998 1.196
F -0.657 0.980 -3.164
H 4.252 2.604 0.638
C -4.239 -1.525 2.064
N 3.276 0.694 -1.666
C 2.042 0.186 -1.958
C 4.488 1.588 0.316
H -4.493 -2.673 0.263
F -2.109 0.976 -1.590
H -3.688 -0.312 3.763
C -3.409 -0.682 2.788
H 4.057 0.824 -2.285
H -5.193 -1.817 2.479

OCc1nc(NO)c[nH]1, C4H7N3O2

Rotational constants (GHz): 6.189, 0.843, 0.751

16
OCc1nc(NO)c[nH]1 C4H7N3O2
H -1.096 -2.231 0.070
C 0.087 2.013 -1.242
N -0.769 -0.280 -0.813
C 0.285 -0.754 1.022
H 0.215 -2.956 2.923
H -0.796 2.683 -2.845
H 1.104 2.134 -1.623
C 0.005 0.758 -0.443
N 0.770 -1.297 2.224
O 0.727 -2.722 2.146
O -0.848 1.895 -2.304
H -0.143 2.865 -0.599
H -1.350 -0.290 -1.631
N 0.666 0.512 0.668
H 1.748 -1.049 2.317
C -0.603 -1.282 0.128

OCc1nc[nH]n1, C3H5N3O

Rotational constants (GHz): 7.571, 2.062, 1.687

12
OCc1nc[nH]n1 C3H5N3O
N -0.333 1.336 -0.280
C -1.121 -0.521 1.173
H -1.528 0.265 1.802
C -0.254 0.081 0.118
H -1.954 -1.046 0.695
N 0.693 -0.665 -0.522
H 0.216 -1.884 1.416
N 0.619 1.387 -1.242
H 0.801 2.247 -1.726
C 1.222 0.196 -1.366
H 2.019 0.006 -2.063
O -0.381 -1.401 1.994

OCc1ncc([C@H](O)[C@@H]2CC[C@H]3CCCC[C@H]3N2)nn1, C14H22N4O2

Rotational constants (GHz): 1.069, 0.135, 0.128

42
OCc1ncc([C@H](O)[C@@H]2CC[C@H]3CCCC[C@H]3N2)nn1 C14H22N4O2
H 0.092 -1.528 -1.345
C -0.016 0.651 3.503
H 1.701 0.227 1.519
H -0.255 1.714 3.527
N 0.811 0.594 1.206
C -0.356 0.735 -6.416
H -1.890 -0.120 4.186
N 0.811 1.605 -4.477
C -0.247 0.111 2.095
H -1.449 -1.676 2.141
C -0.169 -1.081 -0.386
C -0.348 -1.587 4.607
H -1.182 0.536 1.720
H 0.855 2.479 0.372
N -1.260 0.473 -4.189
O 0.897 0.836 -7.045
C -0.169 1.295 -2.350
H -1.059 1.476 -6.812
H 1.361 -1.749 3.284
C -0.260 0.938 -4.928
H -0.820 0.342 5.488
H -1.159 1.467 -0.496
H 1.685 2.333 -2.747
H -0.771 -0.251 -6.613
H 1.046 0.563 3.755
C 0.160 -2.010 0.774
H -1.183 -2.245 4.851
H 1.246 -2.129 0.847
C 0.589 0.240 -0.203
H 1.431 1.426 -6.502
N -1.214 0.661 -2.871
O 0.562 2.623 -0.541
H 0.300 -3.134 3.228
H -0.250 -3.006 0.606
H 1.577 0.164 -0.665
C -0.846 -0.136 4.509
H 0.370 -1.679 5.423
C -0.381 -1.438 2.085
H -1.245 -0.897 -0.416
C 0.853 1.786 -3.168
C 0.307 -2.045 3.300
C -0.126 1.435 -0.857